**Calculated bonds broken and formed (isolated molecules, 298.15 K, bond dissociation enthalpies in kJ/mol, machine-learned potential, ±3 kJ/mol)**

N#Cc1ccc2cc(C(=O)O)oc2c1 + ammonia (N) → hydroxylamine (NO) + N#Cc1ccc2cc(C=O)oc2c1
Broken: O-C in N#Cc1ccc2cc(C(=O)O)oc2c1 457.2, N-H in ammonia (N) 448.6
Formed: O-N in hydroxylamine (NO) 265.9, C-H in N#Cc1ccc2cc(C=O)oc2c1 384.3
ΔH = 905.8 - 650.2 = 255.6 kJ/mol